Calculated reaction thermochemistry (isolated molecules, 298.15 K, ±0.6 kcal/mol)

reaction: type | heat of reaction (kcal/mol)
- CC(=O)NC1CC(C=O)C(=O)O1 + methanol, CO ⇌ COC(O)C1CC(NC(C)=O)OC1=O: addition of methanol to the carbonyl group | -13.4
- CCOC(=O)NCOC + chlorine, ClCl ⇌ COCNC(=O)OC(C)Cl + hydrogen chloride, Cl: chlorination of a saturated carbon | -31.4
- CCOc1cnn[nH]1 + methane, C ⇌ ethane, CC + COc1cnn[nH]1: exchange of groups with methane | 6.2